Tautomeric equilibria, calculated (isolated molecules, 298.15 K, ±1.7 kJ/mol)

tautomer A,tautomer B,ΔH (A to B) (kJ/mol),ΔG (A to B) (kJ/mol),B at equilibrium (%)
C=CCC1=CCC(O)=N1,C=CCc1ccc(O)[nH]1,-8.8,-10.8,99
C=CCC1=CCC(=O)N1,C=CCc1ccc(O)[nH]1,40.0,39.4,<1
CC=C1C=CC(c2ccccc2)=N1,C=Cc1ccc(-c2ccccc2)[nH]1,-26.4,-26.7,>99